Electron affinities of radicals, calculated (isolated molecules, 298.15 K, ±0.5 kcal/mol):

radical,anion,electron affinity (kcal/mol)
CS(=O)(=O)[CH]CCS,CS(=O)(=O)[CH-]CCS,51.1
[CH2]S(=O)(=O)CCCS,[CH2-]S(=O)(=O)CCCS,56.6
CS(=O)(=O)CCC[S],CS(=O)(=O)CCC[S-],61.2